Geometry (computed, gas phase, Å, at the energy minimum)

**NC(=O)[C@@]1(N)O[C@@H]1Cl, C3H5ClN2O2**

13
NC(=O)[C@@]1(N)O[C@@H]1Cl
N -0.9198 -1.5838 0.7999
C 0.2799 -1.0178 0.5458
O 1.3410 -1.4005 0.9959
C 0.2174 0.2105 -0.3378
N 1.3759 0.3974 -1.0909
O -1.0631 0.3989 -1.0039
C -0.7084 1.2924 0.0199
Cl -0.3130 2.9285 -0.4583
H -0.9246 -2.4482 1.3098
H -1.6989 -1.3483 0.2110
H 1.5908 1.3707 -1.2517
H 2.1465 -0.0851 -0.6492
H -1.3238 1.2853 0.9095

Rotational constants (GHz): 3.539, 1.113, 0.980

**NC(=O)[C@@]1(N)O[C@H]1Cl, C3H5ClN2O2**

13
NC(=O)[C@@]1(N)O[C@H]1Cl
N -1.7172 -0.1225 -0.9273
C -0.8248 -0.7707 -0.1640
O -1.0025 -1.8560 0.3570
C 0.5089 -0.0676 0.0067
N 1.5769 -0.9749 0.0155
O 0.6736 1.1373 -0.7885
C 0.5913 1.2668 0.6068
Cl -0.7831 2.1313 1.2671
H -1.4860 0.7679 -1.3272
H -2.6321 -0.5170 -1.0394
H 2.3517 -0.6844 0.5906
H 1.2422 -1.8866 0.2970
H 1.5011 1.5764 1.1056

Rotational constants (GHz): 2.453, 1.462, 1.162

**NC(=O)[C@@]1(/N=C/[C@@H]2CS[C@H]3COCC[C@H]23)[C@@H](F)[C@@H]1S, C12H17FN2O2S2**

36
NC(=O)[C@@]1(/N=C/[C@@H]2CS[C@H]3COCC[C@H]23)[C@@H](F)[C@@H]1S
N 1.3651 -3.5977 0.2121
C 2.1748 -2.9564 1.0873
O 2.9555 -3.5205 1.8279
C 1.9968 -1.4529 1.0915
N 1.3166 -0.9586 -0.0610
C 0.8686 0.2306 -0.1161
C 0.1845 0.7273 -1.3520
C 0.5962 2.1759 -1.6534
S -0.5045 3.2715 -0.6745
C -1.6048 1.9145 -0.1840
C -3.0908 2.2212 -0.1792
O -3.7904 1.0553 0.2242
C -3.5840 -0.0388 -0.6554
C -2.1132 -0.4334 -0.7636
C -1.3360 0.8015 -1.1852
C 1.9134 -0.7891 2.4411
F 1.7976 -1.5396 3.5593
C 3.2084 -0.7339 1.7279
S 3.7964 0.8413 1.1669
H 0.9185 -3.0562 -0.5066
H 1.5166 -4.5815 0.0869
H 0.9470 0.9438 0.7063
H 0.4534 0.0664 -2.1768
H 1.6286 2.3758 -1.3732
H 0.4671 2.3958 -2.7108
H -1.3392 1.5804 0.8215
H -3.3513 2.9965 0.5373
H -3.4078 2.5398 -1.1798
H -4.1839 -0.8541 -0.2586
H -3.9647 0.2187 -1.6522
H -2.0055 -1.2397 -1.4922
H -1.7564 -0.8014 0.2003
H -1.7317 1.1405 -2.1511
H 1.3136 0.1103 2.5005
H 3.9406 -1.4510 2.0743
H 4.4047 0.3976 0.0603

Rotational constants (GHz): 0.474, 0.191, 0.161

**NC(=O)[C@]1(/N=C/c2ccc(C(=O)O)cn2)NC[C@@H](O)CN1, C12H15N5O4**

36
NC(=O)[C@]1(/N=C/c2ccc(C(=O)O)cn2)NC[C@@H](O)CN1
N -2.8882 1.2964 -1.5402
C -2.5802 0.8778 -0.3010
O -2.9487 1.4078 0.7300
C -1.6516 -0.3731 -0.2548
N -0.3150 0.1966 -0.3420
C 0.4698 0.0999 0.6534
C 1.8195 0.6942 0.5974
C 2.2526 1.4188 -0.5133
C 3.5267 1.9567 -0.4945
C 4.3186 1.7481 0.6331
C 5.6945 2.2836 0.7576
O 6.4061 2.1300 1.7165
O 6.0808 2.9762 -0.3327
C 3.7975 1.0075 1.6921
N 2.5723 0.4866 1.6860
N -1.8099 -1.1679 -1.4584
C -3.0067 -2.0093 -1.4779
C -3.1878 -2.7942 -0.1873
O -2.1470 -3.7410 -0.0201
C -3.1937 -1.8039 0.9596
N -1.8894 -1.1287 0.9642
H -3.3730 2.1667 -1.6550
H -2.4741 0.8159 -2.3197
H 0.2305 -0.4179 1.5801
H 1.5860 1.5436 -1.3527
H 3.9067 2.5277 -1.3280
H 6.9785 3.2800 -0.1497
H 4.4028 0.8388 2.5721
H -0.9831 -1.7425 -1.5629
H -2.9227 -2.6873 -2.3249
H -3.8806 -1.3719 -1.6368
H -4.1274 -3.3464 -0.2175
H -1.4380 -3.2757 0.4386
H -4.0288 -1.1031 0.8452
H -3.3066 -2.3231 1.9098
H -1.8900 -0.4669 1.7337

Rotational constants (GHz): 0.764, 0.120, 0.114

**NC(=O)[C@]1(/N=C\c2ccc(C(=O)O)cn2)NC[C@@H](O)CN1, C12H15N5O4**

36
NC(=O)[C@]1(/N=C\c2ccc(C(=O)O)cn2)NC[C@@H](O)CN1
N -0.7775 -0.5213 -2.5527
C -0.5395 -0.5512 -1.2240
O -1.3470 -0.2146 -0.3781
C 0.9130 -1.0014 -0.8693
N 1.8690 0.0642 -1.1795
C 1.7380 1.2630 -0.7778
C 0.6740 1.8990 0.0547
C -0.0167 2.9899 -0.4680
C -1.0228 3.5669 0.2894
C -1.2732 3.0495 1.5555
C -2.3253 3.5856 2.4503
O -2.5587 3.1723 3.5564
O -3.0089 4.6047 1.8921
C -0.5000 1.9831 2.0090
N 0.4555 1.4117 1.2819
N 1.2703 -2.0767 -1.7849
C 0.6558 -3.3595 -1.4416
C 0.8459 -3.7208 0.0265
O 2.2177 -3.9310 0.3143
C 0.3025 -2.5796 0.8672
N 1.0742 -1.3872 0.5160
H -0.1161 -0.9791 -3.1563
H -1.7032 -0.2966 -2.8685
H 2.5097 1.9526 -1.1189
H 0.2212 3.3582 -1.4560
H -1.6013 4.3979 -0.0852
H -3.6661 4.8736 2.5460
H -0.6755 1.5819 2.9977
H 2.2804 -2.1544 -1.7608
H 1.0959 -4.1243 -2.0787
H -0.4142 -3.3076 -1.6648
H 0.3202 -4.6488 0.2535
H 2.5709 -3.0578 0.5243
H 0.4620 -2.7854 1.9245
H -0.7722 -2.4576 0.6929
H 0.8419 -0.5992 1.1128

Rotational constants (GHz): 0.696, 0.173, 0.162